Bonds broken and formed, computed (gas phase, 298.15 K, bond dissociation enthalpies in kcal/mol, from a machine-learned potential, ±0.5 kcal/mol)

Cc1coc(C2CC2)n1 + ammonia, N → Cc1coc(N)n1 + cyclopropane, C1CC1: ΔH 6.1 kcal/mol
  broken: C-C in Cc1coc(C2CC2)n1 122.4, N-H in ammonia, N 107.2
  formed: C-N in Cc1coc(N)n1 114.8, C-H in cyclopropane, C1CC1 108.7

CC(=S)OCS + water, O → OOCS + CC=S: ΔH 77.0 kcal/mol
  broken: O-C in CC(=S)OCS 94.7, O-H in water, O 118.6
  formed: O-O in OOCS 44.7, C-H in CC=S 91.6

CC(C)CC(C)Cl + hydrogen, [H][H] → CC(C)Cl + propane, CCC: ΔH -8.2 kcal/mol
  broken: C-C in CC(C)CC(C)Cl 87.7, H-H in hydrogen, [H][H] 104.1
  formed: C-H in CC(C)Cl 101.6, C-H in propane, CCC 98.4

CC(=O)CC1OC1C#N + hydrogen, [H][H] → cyanooxirane, N#CC1CO1 + acetone, CC(C)=O: ΔH -5.0 kcal/mol
  broken: C-C in CC(=O)CC1OC1C#N 92.1, H-H in hydrogen, [H][H] 104.1
  formed: C-H in cyanooxirane, N#CC1CO1 104.8, C-H in acetone, CC(C)=O 96.4